# Electron affinities of radicals (computed, isolated molecules, 298.15 K, from a machine-learned potential, ±0.5 kcal/mol)

radical: anion | electron affinity (kcal/mol)
CON1CCC([N]C(C)=O)CC1: CON1CCC([N-]C(C)=O)CC1 | 65.4
[CH2]C(=O)NC1CCN(OC)CC1: [CH2-]C(=O)NC1CCN(OC)CC1 | 38.2
CON1CC[C](S(C)(=O)=O)CC1: CON1CC[C-](S(C)(=O)=O)CC1 | 45.2
[CH2]S(=O)(=O)C1CCN(OC)CC1: [CH2-]S(=O)(=O)C1CCN(OC)CC1 | 55.0
CON1CCC([S])CC1: CON1CCC([S-])CC1 | 51.8